## Bond strengths, computed (gas phase, 298.15 K, some bonds left out, machine-learned potential, ±0.02 eV)

### CC(=O)Nc1cc(C2CC2)ccc1CO

| bond | radicals formed | bond dissociation enthalpy (eV) |
| --- | --- | --- |
| C-C | [CH3] + O=[C]Nc1cc(C2CC2)ccc1CO | 3.834 |
| C-N | C[C]=O + [NH]c1cc(C2CC2)ccc1CO | 3.630 |
| C-N | CC([NH])=O + OCc1[c]cc(C2CC2)cc1 | 4.931 |
| C-C | CC(=O)Nc1c[c]ccc1CO + [CH]1CC1 | 4.914 |
| C-C | CC(=O)Nc1[c]ccc(C2CC2)c1 + [CH2]O | 4.458 |
| C-O | [CH2]c1ccc(C2CC2)cc1NC(C)=O + [OH] | 3.778 |
| C-H | [CH2]C(=O)Nc1cc(C2CC2)ccc1CO + [H] | 4.237 |
| N-H | CC(=O)[N]c1cc(C2CC2)ccc1CO + [H] | 4.252 |
| C-H | CC(=O)Nc1[c]c(C2CC2)ccc1CO + [H] | 4.864 |
| C-H | CC(=O)Nc1cc([C]2CC2)ccc1CO + [H] | 4.257 |
| C-H | CC(=O)Nc1cc(C2[CH]C2)ccc1CO + [H] | 4.690 |
| C-H | CC(=O)Nc1cc(C2CC2)[c]cc1CO + [H] | 4.908 |
| C-H | CC(=O)Nc1cc(C2CC2)c[c]c1CO + [H] | 4.880 |
| C-H | CC(=O)Nc1cc(C2CC2)ccc1[CH]O + [H] | 3.733 |
| O-H | CC(=O)Nc1cc(C2CC2)ccc1C[O] + [H] | 4.624 |

### O=C(CO)Cc1ccc(F)cc1

| bond | radicals formed | bond dissociation enthalpy (eV) |
| --- | --- | --- |
| C-C | O=[C]Cc1ccc(F)cc1 + [CH2]O | 3.590 |
| C-O | [CH2]C(=O)Cc1ccc(F)cc1 + [OH] | 3.905 |
| C-C | O=[C]CO + [CH2]c1ccc(F)cc1 | 3.212 |
| C-C | [CH2]C(=O)CO + Fc1cc[c]cc1 | 4.216 |
| C-F | O=C(CO)Cc1cc[c]cc1 + [F] | 5.485 |
| C-H | O=C([CH]O)Cc1ccc(F)cc1 + [H] | 3.489 |
| O-H | [O]CC(=O)Cc1ccc(F)cc1 + [H] | 4.638 |
| C-H | O=C([CH]c1ccc(F)cc1)CO + [H] | 3.585 |
| C-H | O=C(CO)Cc1[c]cc(F)cc1 + [H] | 4.923 |
| C-H | O=C(CO)Cc1c[c]c(F)cc1 + [H] | 5.001 |

### CC(=O)OCCCCC1CC1

| bond | radicals formed | bond dissociation enthalpy (eV) |
| --- | --- | --- |
| C-C | [CH3] + O=[C]OCCCCC1CC1 | 4.072 |
| C-O | C[C]=O + [O]CCCCC1CC1 | 4.334 |
| C-O | CC([O])=O + [CH2]CCCC1CC1 | 3.873 |
| C-C | [CH2]OC(C)=O + [CH2]CCC1CC1 | 3.879 |
| C-C | [CH2]COC(C)=O + [CH2]CC1CC1 | 3.914 |
| C-C | [CH2]CCOC(C)=O + [CH2]C1CC1 | 3.754 |
| C-C | [CH2]CCCOC(C)=O + [CH]1CC1 | 4.264 |
| C-H | [CH2]C(=O)OCCCCC1CC1 + [H] | 4.270 |
| C-H | CC(=O)O[CH]CCCC1CC1 + [H] | 4.251 |
| C-H | CC(=O)OC[CH]CCC1CC1 + [H] | 4.298 |
| C-H | CC(=O)OCC[CH]CC1CC1 + [H] | 4.310 |
| C-H | CC(=O)OCCC[CH]C1CC1 + [H] | 4.208 |
| C-H | CC(=O)OCCCC[C]1CC1 + [H] | 4.607 |
| C-H | CC(=O)OCCCCC1[CH]C1 + [H] | 4.724 |

### CCc1ccc(N)o1

| bond | radicals formed | bond dissociation enthalpy (eV) |
| --- | --- | --- |
| C-C | [CH3] + [CH2]c1ccc(N)o1 | 3.137 |
| C-C | [CH2]C + Nc1cc[c]o1 | 4.858 |
| C-N | CCc1cc[c]o1 + [NH2] | 4.788 |
| C-H | [CH2]Cc1ccc(N)o1 + [H] | 4.426 |
| C-H | C[CH]c1ccc(N)o1 + [H] | 3.596 |
| C-H | CCc1[c]cc(N)o1 + [H] | 5.177 |
| C-H | CCc1c[c]c(N)o1 + [H] | 5.218 |
| N-H | CCc1ccc([NH])o1 + [H] | 3.341 |

### COc1ccc(-c2ccon2)cc1

| bond | radicals formed | bond dissociation enthalpy (eV) |
| --- | --- | --- |
| C-O | [CH3] + [O]c1ccc(-c2ccon2)cc1 | 2.772 |
| C-O | C[O] + [c]1ccc(-c2ccon2)cc1 | 4.440 |
| C-C | COc1cc[c]cc1 + [c]1ccon1 | 5.413 |
| C-H | [CH2]Oc1ccc(-c2ccon2)cc1 + [H] | 4.242 |
| C-H | COc1[c]cc(-c2ccon2)cc1 + [H] | 4.980 |
| C-H | COc1c[c]c(-c2ccon2)cc1 + [H] | 4.868 |
| C-H | COc1ccc(-c2[c]con2)cc1 + [H] | 5.235 |
| C-H | COc1ccc(-c2c[c]on2)cc1 + [H] | 5.140 |

### COC(=O)c1cc(OC(C)=O)ccc1S

| bond | radicals formed | bond dissociation enthalpy (eV) |
| --- | --- | --- |
| C-O | [CH3] + CC(=O)Oc1ccc(S)c(C([O])=O)c1 | 3.809 |
| C-O | C[O] + CC(=O)Oc1ccc(S)c([C]=O)c1 | 4.329 |
| C-C | CO[C]=O + CC(=O)Oc1c[c]c(S)cc1 | 4.650 |
| C-O | COC(=O)c1c[c]ccc1S + CC([O])=O | 4.350 |
| C-O | COC(=O)c1cc([O])ccc1S + C[C]=O | 3.181 |
| C-C | COC(=O)c1cc(O[C]=O)ccc1S + [CH3] | 4.134 |
| C-S | COC(=O)c1[c]ccc(OC(C)=O)c1 + [SH] | 3.822 |
| C-H | COC(=O)c1[c]c(OC(C)=O)ccc1S + [H] | 4.935 |
| C-H | [CH2]C(=O)Oc1ccc(S)c(C(=O)OC)c1 + [H] | 4.272 |
| C-H | COC(=O)c1cc(OC(C)=O)[c]cc1S + [H] | 4.941 |
| C-H | COC(=O)c1cc(OC(C)=O)c[c]c1S + [H] | 4.932 |
| S-H | COC(=O)c1cc(OC(C)=O)ccc1[S] + [H] | 3.674 |

### CC1CCC([N+](=O)[O-])CC1

| bond | radicals formed | bond dissociation enthalpy (eV) |
| --- | --- | --- |
| C-C | [CH3] + O=[N+]([O-])C1CC[CH]CC1 | 3.894 |
| C-H | [CH2]C1CCC([N+](=O)[O-])CC1 + [H] | 4.422 |
| C-H | C[C]1CCC([N+](=O)[O-])CC1 + [H] | 4.233 |
| C-H | CC1[CH]CC([N+](=O)[O-])CC1 + [H] | 4.312 |
| C-H | CC1C[CH]C([N+](=O)[O-])CC1 + [H] | 4.320 |
| C-N | CC1CC[CH]CC1 + O=[N+][O-] | 2.747 |

### CC(=O)Nc1nnns1

| bond | radicals formed | bond dissociation enthalpy (eV) |
| --- | --- | --- |
| C-C | [CH3] + O=[C]Nc1nnns1 | 4.034 |
| C-N | C[C]=O + [NH]c1nnns1 | 3.927 |
| C-N | CC([NH])=O + [c]1nnns1 | 5.111 |
| C-H | [CH2]C(=O)Nc1nnns1 + [H] | 4.253 |
| N-H | CC(=O)[N]c1nnns1 + [H] | 4.553 |